# Calculated bond lengths and angles (gas phase, atoms numbered as in the SMILES, hydrogens last)

## O=C(CB(O)O)C[C@@H](O)B(O)O

bond	length (Å)
O1=C2	1.224
C2-C3	1.500
C3-B4	1.589
B4-O5	1.354
B4-O6	1.359
C2-C7	1.506
C7-C8	1.520
C8-O9	1.431
C8-B10	1.583
B10-O11	1.355
B10-O12	1.360

angle	value (degrees)
O1-C2-C3	120.9
O1-C2-C7	121.0
C3-C2-C7	118.1
C2-C3-B4	113.6
C3-B4-O5	122.2
C3-B4-O6	117.6
O5-B4-O6	120.3
C2-C7-C8	113.4
C7-C8-O9	111.4
C7-C8-B10	113.0
O9-C8-B10	106.7
C8-B10-O11	120.2
C8-B10-O12	118.9
O11-B10-O12	120.8

## O=C(CB(O)O)C[C@@H](O)C(=O)O

bond	length (Å)
O1=C2	1.224
C2-C3	1.498
C3-B4	1.590
B4-O5	1.354
B4-O6	1.358
C2-C7	1.506
C7-C8	1.517
C8-O9	1.415
C8-C10	1.523
C10=O11	1.199
C10-O12	1.334

angle	value (degrees)
O1-C2-C3	121.4
O1-C2-C7	120.7
C3-C2-C7	117.9
C2-C3-B4	114.0
C3-B4-O5	122.1
C3-B4-O6	117.4
O5-B4-O6	120.5
C2-C7-C8	112.3
C7-C8-O9	112.3
C7-C8-C10	110.4
O9-C8-C10	108.2
C8-C10-O11	122.0
C8-C10-O12	115.1
O11-C10-O12	122.9

## O=C(CB(O)O)C[C@@H](O)c1cccs1

bond	length (Å)
O1=C2	1.224
C2-C3	1.502
C3-B4	1.589
B4-O5	1.353
B4-O6	1.360
C2-C7	1.507
C7-C8	1.527
C8-O9	1.416
C8-C10	1.494
C10:C11	1.367
C11:C12	1.423
C12:C13	1.365
C13:S14	1.712
S14:C10	1.719

angle	value (degrees)
O1-C2-C3	121.5
O1-C2-C7	120.9
C3-C2-C7	117.6
C2-C3-B4	115.4
C3-B4-O5	122.6
C3-B4-O6	117.2
O5-B4-O6	120.2
C2-C7-C8	113.6
C7-C8-O9	110.7
C7-C8-C10	111.0
O9-C8-C10	108.4
C8-C10-C11	127.6
C8-C10-S14	121.1
C11-C10-S14	111.2

## O=C(CC(F)F)C[C@@H](O)CCO

bond	length (Å)
O1=C2	1.213
C2-C3	1.512
C3-C4	1.502
C4-F5	1.362
C4-F6	1.360
C2-C7	1.510
C7-C8	1.530
C8-O9	1.419
C8-C10	1.525
C10-C11	1.513
C11-O12	1.430

angle	value (degrees)
O1-C2-C3	121.5
O1-C2-C7	121.2
C3-C2-C7	117.2
C2-C3-C4	112.2
C3-C4-F5	109.6
C3-C4-F6	109.6
F5-C4-F6	106.9
C2-C7-C8	112.7
C7-C8-O9	107.3
C7-C8-C10	112.7
O9-C8-C10	111.8
C8-C10-C11	112.7
C10-C11-O12	108.2

## O=C(CC(F)F)C[C@@H](O)CCl

bond	length (Å)
O1=C2	1.215
C2-C3	1.511
C3-C4	1.504
C4-F5	1.358
C4-F6	1.358
C2-C7	1.506
C7-C8	1.524
C8-O9	1.412
C8-C10	1.523
C10-Cl11	1.788

angle	value (degrees)
O1-C2-C3	121.1
O1-C2-C7	122.5
C3-C2-C7	116.4
C2-C3-C4	112.4
C3-C4-F5	109.4
C3-C4-F6	109.3
F5-C4-F6	107.1
C2-C7-C8	114.2
C7-C8-O9	112.0
C7-C8-C10	113.6
O9-C8-C10	108.6
C8-C10-Cl11	111.4

## O=C(C[C@@H](O)C(=O)O)CC(F)(F)F

bond	length (Å)
O1=C2	1.215
C2-C3	1.510
C3-C4	1.520
C4-O5	1.414
C4-C6	1.532
C6=O7	1.201
C6-O8	1.334
C2-C9	1.514
C9-C10	1.507
C10-F11	1.333
C10-F12	1.339
C10-F13	1.338

angle	value (degrees)
O1-C2-C3	120.9
O1-C2-C9	119.9
C3-C2-C9	119.2
C2-C3-C4	110.9
C3-C4-O5	114.1
C3-C4-C6	109.8
O5-C4-C6	110.9
C4-C6-O7	123.0
C4-C6-O8	114.2
O7-C6-O8	122.8
C2-C9-C10	113.6
C9-C10-F11	110.9
C9-C10-F12	112.3
C9-C10-F13	111.3